**Fish of single atoms of Al and O, Al8O6, computed**

Start (Å):
Al (3.80, 0.86, -0.04); O (2.00, 1.78, -0.03); Al (0.30, 2.53, -0.07); O (-1.18, 1.70, -0.09); Al (-2.62, 0.42, 0.09); Al (-4.20, -0.76, -0.08); O (-5.55, -1.95, 0.01); Al (-5.48, 0.07, -0.08); O (-5.38, 1.94, 0.06); O (-4.16, 0.85, -0.16); Al (-1.28, -1.77, -0.01); O (0.28, -2.57, -0.01); Al (2.03, -1.73, -0.05); Al (3.65, -0.85, 0.01)

Relaxed: Al8O6
Energy released: 779 kcal/mol, ±2%

Relaxed positions (Å):
Al 2.50 0.57 0.08
O 1.70 2.05 0.10
Al 0.33 3.05 0.09
O -1.19 2.30 0.02
Al -1.84 0.76 -0.05
Al -3.76 -1.57 -0.16
O -5.42 -1.33 -0.15
Al -5.40 0.43 -0.07
O -6.22 1.81 -0.00
O -3.50 0.26 -0.07
Al -1.20 -1.72 -0.15
O 0.19 -2.65 -0.16
Al 1.80 -2.10 -0.06
Al 4.21 -1.32 0.14

* * *

**Heart of single atoms of H, O and S, H6S7O7**

Start (Å):
S (0.02, 1.38, 0.04); O (0.67, 2.47, -0.15); H (1.62, 3.25, 0.00); S (2.99, 3.20, -0.06); O (4.04, 2.29, 0.09); H (4.34, 1.00, -0.07); S (3.94, -0.20, -0.04); O (3.05, -1.31, 0.03); H (2.13, -2.12, 0.03); S (1.07, -3.05, 0.04); O (0.33, -4.04, -0.03); H (-1.27, -3.01, 0.02); S (-2.04, -2.12, 0.02); O (-2.93, -1.16, 0.06); H (-4.05, -0.22, 0.03); S (-4.34, 0.99, -0.06); O (-4.05, 2.24, 0.01); H (-3.00, 3.23, -0.00); S (-1.77, 3.17, 0.02); O (-0.57, 2.57, 0.08)

Relaxed: 2 HS2O2, H2SO and 2 HSO
Energy released: 50.7 eV, ±2%

Relaxed positions (Å):
S (-0.39, 1.02, -1.01); O (1.00, 0.55, -1.10); H (2.77, 2.23, -1.47); S (3.48, 2.86, -0.52); O (2.37, 2.79, 0.70); H (2.52, 1.94, 1.16); S (3.13, -0.20, 1.77); O (2.55, -1.06, 0.53); H (2.05, -0.47, -0.07); S (-0.37, -2.04, 1.02); O (0.04, -2.41, -0.53); H (0.55, -3.24, -0.52); S (-2.26, -2.83, 1.20); O (-3.16, -2.26, 0.17); H (-3.58, -0.19, -0.61); S (-4.29, 0.97, -0.56); O (-3.29, 2.04, -0.92); H (-1.83, 3.61, 0.06); S (-0.53, 3.47, 0.34); O (-0.58, 1.77, 0.42)